# Calculated effects of one substituent (isolated molecules, 298.15 K, ±0.02 eV)

## Bond dissociation enthalpy

| substituent | molecule | product | bond dissociation enthalpy (eV) |
| --- | --- | --- | --- |
| ethynyl | C#CCC(=S)C#C | C#C[CH2] + C#C[C]=S | 2.794 |
| trimethylsilyl | C#CCC(=S)[Si](C)(C)C | C#C[CH2] + C[Si](C)(C)[C]=S | 2.808 |
| acetyl | C#CCC(=S)C(C)=O | C#C[CH2] + CC(=O)[C]=S | 2.949 |
| methoxycarbonyl | C#CCC(=S)C(=O)OC | C#C[CH2] + COC(=O)[C]=S | 3.022 |
| H | C#CCC=S | C#C[CH2] + [CH]=S | 3.133 |
| methoxy | C#CCC(=S)OC | C#C[CH2] + CO[C]=S | 3.302 |

## Deprotonation enthalpy

| substituent | molecule | product | deprotonation enthalpy (eV) |
| --- | --- | --- | --- |
| carboxy | CC(C)c1cccc(NCC(=O)O)c1 | CC(C)c1cccc([N-]CC(=O)O)c1 | 14.903 |
| methylsulfonyl | CC(C)c1cccc(NCS(C)(=O)=O)c1 | CC(C)c1cccc([N-]CS(C)(=O)=O)c1 | 15.085 |
| trifluoromethyl | CC(C)c1cccc(NCC(F)(F)F)c1 | CC(C)c1cccc([N-]CC(F)(F)F)c1 | 15.283 |
| mercapto | CC(C)c1cccc(NCS)c1 | CC(C)c1cccc([N-]CS)c1 | 15.460 |
| isopropyl | CC(C)CNc1cccc(C(C)C)c1 | CC(C)C[N-]c1cccc(C(C)C)c1 | 15.694 |
| cyclopropyl | CC(C)c1cccc(NCC2CC2)c1 | CC(C)c1cccc([N-]CC2CC2)c1 | 15.698 |
| dimethylamino | CC(C)c1cccc(NCN(C)C)c1 | CC(C)c1cccc([N-]CN(C)C)c1 | 15.716 |
| ethyl | CCCNc1cccc(C(C)C)c1 | CCC[N-]c1cccc(C(C)C)c1 | 15.725 |

| substituent | molecule | product | deprotonation enthalpy (eV) |
| --- | --- | --- | --- |
| carboxy | NC(O)C(=O)NCC(=O)O | N[C-](O)C(=O)NCC(=O)O | 15.319 |
| methylsulfonyl | CS(=O)(=O)CNC(=O)C(N)O | CS(=O)(=O)CNC(=O)[C-](N)O | 15.650 |
| nitro | NC(O)C(=O)NC[N+](=O)[O-] | N[C-](O)C(=O)NC[N+](=O)[O-] | 15.790 |
| acetamido | CC(=O)NCNC(=O)C(N)O | CC(=O)NCNC(=O)[C-](N)O | 15.953 |
| acetyl | CC(=O)CNC(=O)C(N)O | CC(=O)CNC(=O)[C-](N)O | 16.103 |
| methoxy | COCNC(=O)C(N)O | COCNC(=O)[C-](N)O | 16.201 |
| cyclopropyl | NC(O)C(=O)NCC1CC1 | N[C-](O)C(=O)NCC1CC1 | 16.399 |
| isopropyl | CC(C)CNC(=O)C(N)O | CC(C)CNC(=O)[C-](N)O | 16.399 |